Bond lengths and angles, computed (gas phase, atoms numbered as in the SMILES, hydrogens last)

CC(C)(C)[C@H](C=O)/C=C\F

bond,length (Å)
C1-C2,1.526
C2-C3,1.526
C2-C4,1.530
C2-C5,1.564
C5-C6,1.514
C6=O7,1.208
C5-C8,1.496
C8=C9,1.324
C9-F10,1.347

angle,value (degrees)
C1-C2-C3,109.7
C1-C2-C4,108.8
C1-C2-C5,108.6
C3-C2-C4,109.4
C3-C2-C5,110.7
C4-C2-C5,109.7
C2-C5-C6,109.8
C2-C5-C8,113.4
C6-C5-C8,110.1
C5-C6-O7,124.3
C5-C8-C9,124.4
C8-C9-F10,121.8

CC(C)(C)[C@H](C=O)/C=C\Oc1ccccc1

bond,length (Å)
C1-C2,1.526
C2-C3,1.530
C2-C4,1.526
C2-C5,1.564
C5-C6,1.513
C6=O7,1.208
C5-C8,1.497
C8=C9,1.330
C9-O10,1.372
O10-C11,1.371
C11:C12,1.390
C12:C13,1.393
C13:C14,1.388
C14:C15,1.393
C15:C16,1.387
C16:C11,1.392

angle,value (degrees)
C1-C2-C3,108.7
C1-C2-C4,109.6
C1-C2-C5,108.6
C3-C2-C4,109.4
C3-C2-C5,109.7
C4-C2-C5,110.8
C2-C5-C6,109.7
C2-C5-C8,113.4
C6-C5-C8,110.3
C5-C6-O7,124.4
C5-C8-C9,124.1
C8-C9-O10,121.3
C9-O10-C11,117.3
O10-C11-C12,122.9

CC(C)(C)[C@H](C=O)/C=C/c1ccc(C#N)cc1

bond,length (Å)
C1-C2,1.530
C2-C3,1.527
C2-C4,1.526
C2-C5,1.566
C5-C6,1.515
C6=O7,1.208
C5-C8,1.496
C8=C9,1.337
C9-C10,1.467
C10:C11,1.398
C11:C12,1.387
C12:C13,1.395
C13-C14,1.434
C14#N15,1.158
C13:C16,1.398
C16:C17,1.384
C17:C10,1.400

angle,value (degrees)
C1-C2-C3,109.4
C1-C2-C4,108.9
C1-C2-C5,109.6
C3-C2-C4,109.6
C3-C2-C5,110.8
C4-C2-C5,108.6
C2-C5-C6,109.6
C2-C5-C8,113.3
C6-C5-C8,110.3
C5-C6-O7,124.0
C5-C8-C9,123.4
C8-C9-C10,125.7
C9-C10-C11,119.0
C9-C10-C17,122.6

CC(C)(C)[C@H](C=O)/C=C\c1ccc(N)cc1

bond,length (Å)
C1-C2,1.529
C2-C3,1.528
C2-C4,1.527
C2-C5,1.554
C5-C6,1.511
C6=O7,1.209
C5-C8,1.503
C8=C9,1.342
C9-C10,1.469
C10:C11,1.400
C11:C12,1.387
C12:C13,1.396
C13-N14,1.395
C13:C15,1.397
C15:C16,1.385
C16:C10,1.399

angle,value (degrees)
C1-C2-C3,109.1
C1-C2-C4,109.2
C1-C2-C5,113.0
C3-C2-C4,109.1
C3-C2-C5,108.3
C4-C2-C5,108.1
C2-C5-C6,112.0
C2-C5-C8,113.5
C6-C5-C8,107.8
C5-C6-O7,124.1
C5-C8-C9,126.6
C8-C9-C10,128.7
C9-C10-C11,123.8
C9-C10-C16,118.6

CC(C)(C)[C@H](C=O)/C=C/c1ccco1

bond,length (Å)
C1-C2,1.529
C2-C3,1.527
C2-C4,1.526
C2-C5,1.566
C5-C6,1.516
C6=O7,1.208
C5-C8,1.496
C8=C9,1.339
C9-C10,1.444
C10:C11,1.364
C11:C12,1.430
C12:C13,1.355
C13:O14,1.359
O14:C10,1.363

angle,value (degrees)
C1-C2-C3,109.4
C1-C2-C4,108.8
C1-C2-C5,109.7
C3-C2-C4,109.6
C3-C2-C5,110.8
C4-C2-C5,108.5
C2-C5-C6,109.5
C2-C5-C8,113.3
C6-C5-C8,110.5
C5-C6-O7,124.2
C5-C8-C9,123.2
C8-C9-C10,124.8
C9-C10-C11,131.8
C9-C10-O14,118.3

CC(C)(C)[C@H](C=O)/C=C/c1cccs1

bond,length (Å)
C1-C2,1.528
C2-C3,1.529
C2-C4,1.526
C2-C5,1.558
C5-C6,1.513
C6=O7,1.207
C5-C8,1.498
C8=C9,1.339
C9-C10,1.452
C10:C11,1.373
C11:C12,1.420
C12:C13,1.365
C13:S14,1.714
S14:C10,1.725

angle,value (degrees)
C1-C2-C3,109.3
C1-C2-C4,109.1
C1-C2-C5,108.9
C3-C2-C4,109.2
C3-C2-C5,111.9
C4-C2-C5,108.4
C2-C5-C6,111.2
C2-C5-C8,113.6
C6-C5-C8,108.3
C5-C6-O7,124.1
C5-C8-C9,123.7
C8-C9-C10,125.8
C9-C10-C11,126.5
C9-C10-S14,122.9